# Enthalpies of isomers of C6H5F3O (computed, gas phase, 298.15 K, ±1.9 kJ/mol)

isomer: relative enthalpy (kJ/mol)
CC#C[C@H]1O[C@@H]1C(F)(F)F: 174
C=CC#CCOC(F)(F)F: 133
C#C/C(C)=C/OC(F)(F)F: 114
C#CC/C(O)=C/C(F)(F)F: 104
C#CCCC(=O)C(F)(F)F: 98
C#CCC(=O)CC(F)(F)F: 73
FC(F)(F)OC1C=CC=C1: 12
FC(F)(F)C1C=COC=C1: 0